Conformers of Oc1ncoc1CCc1ccccn1 (computed, isolated molecules, atoms numbered as in the SMILES, hydrogens last, ±0.4 kJ/mol):

conformer: shape | relative energy (kJ/mol)
1: H15-O1-C2-N3 -152°; O5-C6-C7-C8 85°; C6-C7-C8-C9 69°; C7-C8-C9-C10 -175°; hydrogen bond O1-H···N14 1.88 Å | 0.0
2: H15-O1-C2-N3 2°; O5-C6-C7-C8 -63°; C6-C7-C8-C9 -63°; C7-C8-C9-C10 99° | 9.6
3: H15-O1-C2-N3 -1°; O5-C6-C7-C8 66°; C6-C7-C8-C9 -179°; C7-C8-C9-C10 115° | 12.8
4: H15-O1-C2-N3 -1°; O5-C6-C7-C8 66°; C6-C7-C8-C9 58°; C7-C8-C9-C10 87° | 13.0